Calculated bond lengths and angles (isolated molecules, atoms numbered as in the SMILES, hydrogens last):

N#CCCOC(=S)C[SiH3]:

| bond | length (Å) |
| --- | --- |
| N1#C2 | 1.156 |
| C2-C3 | 1.462 |
| C3-C4 | 1.521 |
| C4-O5 | 1.429 |
| O5-C6 | 1.339 |
| C6=S7 | 1.635 |
| C6-C8 | 1.485 |
| C8-Si9 | 1.893 |
| C3-H10 | 1.089 |
| C3-H11 | 1.090 |
| C4-H12 | 1.086 |
| C4-H13 | 1.088 |
| C8-H14 | 1.090 |
| C8-H15 | 1.087 |
| Si9-H16 | 1.473 |
| Si9-H17 | 1.473 |
| Si9-H18 | 1.474 |

| angle | value (degrees) |
| --- | --- |
| N1-C2-C3 | 179.3 |
| C2-C3-C4 | 111.9 |
| C3-C4-O5 | 110.9 |
| C4-O5-C6 | 119.2 |
| O5-C6-S7 | 125.5 |
| O5-C6-C8 | 109.9 |
| S7-C6-C8 | 124.5 |
| C6-C8-Si9 | 110.3 |

N#CCCOC(=S)Cc1ccc(N)cc1:

| bond | length (Å) |
| --- | --- |
| N1#C2 | 1.156 |
| C2-C3 | 1.463 |
| C3-C4 | 1.522 |
| C4-O5 | 1.429 |
| O5-C6 | 1.338 |
| C6=S7 | 1.631 |
| C6-C8 | 1.504 |
| C8-C9 | 1.512 |
| C9:C10 | 1.393 |
| C10:C11 | 1.388 |
| C11:C12 | 1.396 |
| C12-N13 | 1.396 |
| C12:C14 | 1.396 |
| C14:C15 | 1.387 |
| C15:C9 | 1.394 |
| C3-H16 | 1.090 |
| C3-H17 | 1.089 |
| C4-H18 | 1.087 |
| C4-H19 | 1.086 |
| C8-H20 | 1.086 |
| C8-H21 | 1.090 |
| C10-H22 | 1.082 |
| C11-H23 | 1.082 |
| N13-H24 | 1.006 |
| N13-H25 | 1.006 |
| C14-H26 | 1.082 |
| C15-H27 | 1.082 |

| angle | value (degrees) |
| --- | --- |
| N1-C2-C3 | 178.8 |
| C2-C3-C4 | 111.7 |
| C3-C4-O5 | 109.8 |
| C4-O5-C6 | 118.9 |
| O5-C6-S7 | 126.0 |
| O5-C6-C8 | 109.4 |
| S7-C6-C8 | 124.5 |
| C6-C8-C9 | 108.3 |
| C8-C9-C10 | 120.5 |
| C8-C9-C15 | 121.0 |
| C10-C9-C15 | 118.4 |
| C9-C10-C11 | 121.0 |
| C10-C11-C12 | 120.4 |
| C11-C12-N13 | 120.6 |

N#CCOC(=S)CCN:

| bond | length (Å) |
| --- | --- |
| N1#C2 | 1.155 |
| C2-C3 | 1.463 |
| C3-O4 | 1.424 |
| O4-C5 | 1.338 |
| C5=S6 | 1.627 |
| C5-C7 | 1.501 |
| C7-C8 | 1.526 |
| C8-N9 | 1.458 |
| C3-H10 | 1.089 |
| C3-H11 | 1.089 |
| C7-H12 | 1.088 |
| C7-H13 | 1.090 |
| C8-H14 | 1.095 |
| C8-H15 | 1.089 |
| N9-H16 | 1.010 |
| N9-H17 | 1.012 |

| angle | value (degrees) |
| --- | --- |
| N1-C2-C3 | 178.0 |
| C2-C3-O4 | 107.0 |
| C3-O4-C5 | 116.5 |
| O4-C5-S6 | 125.1 |
| O4-C5-C7 | 110.3 |
| S6-C5-C7 | 124.6 |
| C5-C7-C8 | 110.3 |
| C7-C8-N9 | 109.8 |

N#CCOC(=S)COC(F)(F)F:

| bond | length (Å) |
| --- | --- |
| N1#C2 | 1.155 |
| C2-C3 | 1.467 |
| C3-O4 | 1.424 |
| O4-C5 | 1.335 |
| C5=S6 | 1.619 |
| C5-C7 | 1.512 |
| C7-O8 | 1.426 |
| O8-C9 | 1.343 |
| C9-F10 | 1.317 |
| C9-F11 | 1.339 |
| C9-F12 | 1.336 |
| C3-H13 | 1.085 |
| C3-H14 | 1.089 |
| C7-H15 | 1.088 |
| C7-H16 | 1.087 |

| angle | value (degrees) |
| --- | --- |
| N1-C2-C3 | 178.0 |
| C2-C3-O4 | 111.3 |
| C3-O4-C5 | 117.4 |
| O4-C5-S6 | 126.9 |
| O4-C5-C7 | 110.5 |
| S6-C5-C7 | 122.6 |
| C5-C7-O8 | 113.7 |
| C7-O8-C9 | 114.8 |
| O8-C9-F10 | 108.3 |
| O8-C9-F11 | 112.4 |
| O8-C9-F12 | 112.3 |
| F10-C9-F11 | 108.7 |
| F10-C9-F12 | 108.6 |
| F11-C9-F12 | 106.5 |

N#CCOC(=S)Cc1ccc(Cl)cc1:

| bond | length (Å) |
| --- | --- |
| N1#C2 | 1.155 |
| C2-C3 | 1.462 |
| C3-O4 | 1.425 |
| O4-C5 | 1.341 |
| C5=S6 | 1.625 |
| C5-C7 | 1.505 |
| C7-C8 | 1.511 |
| C8:C9 | 1.393 |
| C9:C10 | 1.390 |
| C10:C11 | 1.388 |
| C11-Cl12 | 1.731 |
| C11:C13 | 1.388 |
| C13:C14 | 1.389 |
| C14:C8 | 1.393 |
| C3-H15 | 1.089 |
| C3-H16 | 1.089 |
| C7-H17 | 1.086 |
| C7-H18 | 1.090 |
| C9-H19 | 1.082 |
| C10-H20 | 1.080 |
| C13-H21 | 1.080 |
| C14-H22 | 1.082 |

| angle | value (degrees) |
| --- | --- |
| N1-C2-C3 | 178.2 |
| C2-C3-O4 | 106.9 |
| C3-O4-C5 | 116.8 |
| O4-C5-S6 | 125.2 |
| O4-C5-C7 | 109.4 |
| S6-C5-C7 | 125.4 |
| C5-C7-C8 | 109.7 |
| C7-C8-C9 | 120.7 |
| C7-C8-C14 | 120.2 |
| C9-C8-C14 | 119.1 |
| C8-C9-C10 | 120.8 |
| C9-C10-C11 | 119.1 |
| C10-C11-Cl12 | 119.4 |
| C10-C11-C13 | 121.1 |

N#Cc1ccc(CC(=S)OCO)cc1:

| bond | length (Å) |
| --- | --- |
| N1#C2 | 1.158 |
| C2-C3 | 1.435 |
| C3:C4 | 1.396 |
| C4:C5 | 1.387 |
| C5:C6 | 1.394 |
| C6-C7 | 1.510 |
| C7-C8 | 1.508 |
| C8=S9 | 1.636 |
| C8-O10 | 1.325 |
| O10-C11 | 1.449 |
| C11-O12 | 1.372 |
| C6:C13 | 1.394 |
| C13:C14 | 1.387 |
| C14:C3 | 1.396 |
| C4-H15 | 1.080 |
| C5-H16 | 1.082 |
| C7-H17 | 1.086 |
| C7-H18 | 1.090 |
| C11-H19 | 1.090 |
| C11-H20 | 1.083 |
| O12-H21 | 0.965 |
| C13-H22 | 1.081 |
| C14-H23 | 1.080 |

| angle | value (degrees) |
| --- | --- |
| N1-C2-C3 | 179.9 |
| C2-C3-C4 | 119.9 |
| C2-C3-C14 | 119.9 |
| C4-C3-C14 | 120.2 |
| C3-C4-C5 | 119.6 |
| C4-C5-C6 | 120.6 |
| C5-C6-C7 | 119.9 |
| C5-C6-C13 | 119.3 |
| C7-C6-C13 | 120.7 |
| C6-C7-C8 | 109.8 |
| C7-C8-S9 | 123.5 |
| C7-C8-O10 | 110.3 |
| S9-C8-O10 | 126.2 |
| C8-O10-C11 | 117.6 |